Bonds broken and formed, calculated (isolated molecules, 298.15 K, bond dissociation enthalpies in kcal/mol, ±0.5 kcal/mol):

C=NC(=O)CC(=O)OC + chloromethane, CCl → COC(=O)CC(C)=O + C=NCl
Broken: C-N in C=NC(=O)CC(=O)OC 75.2, C-Cl in chloromethane, CCl 83.6
Formed: C-C in COC(=O)CC(C)=O 85.3, N-Cl in C=NCl 52.6
ΔH = 158.8 - 137.9 = 20.9 kcal/mol